Geometry (calculated, isolated molecules, Å, at the energy minimum)

35
C15H15BrN2O2
C 0.9912 -0.1325 0.3317
C -3.6909 -0.0233 1.0529
Br -1.4192 -0.2805 -3.0621
H -1.9997 0.8824 -0.9083
O 4.6798 -0.5873 -2.0324
O 1.6159 1.0275 3.6668
H 1.2829 -1.1231 -3.3945
C -0.1320 0.0279 -0.5040
H 2.3949 1.5074 3.9590
H -2.3700 -1.3424 -0.0164
H -1.7859 -0.8556 1.5666
C 2.1936 -0.6381 -0.1834
C 1.2203 -0.8510 -2.3506
C -2.2854 -0.4941 0.6654
C -5.0336 0.8914 -1.0621
H -3.6303 0.7597 1.8099
H -0.5561 2.5311 0.4143
H -2.2699 2.4149 0.7939
C 0.9102 0.1913 1.7668
C 0.0220 -0.3669 -1.8374
H -5.5631 1.2503 -1.9092
C 3.3386 -0.8601 0.6545
C 3.6284 -1.5321 -2.0725
H -1.0828 1.6888 1.8680
C -1.4488 0.5977 -0.0133
H 3.8999 -2.4392 -1.5261
H 3.4907 -1.7984 -3.1184
C 2.3268 -0.9903 -1.5324
H 0.0654 -0.1440 2.3590
C -1.3239 1.8756 0.8231
N 4.3253 -1.0994 1.2133
H 5.0318 -0.5675 -1.1385
H -4.2364 -0.8530 1.5034
C -4.4456 0.4788 -0.0940
N 1.8557 0.8540 2.3072

Structure: C#CCC[C@@H](C)c1c(Br)cc(CO)c(C#N)c1/C=N/O

40
C10H18BrN9OS
S -0.1846 -1.3881 -1.2299
H 2.8646 -0.3559 0.7423
C 2.3490 -1.0238 -2.8880
C 0.8612 -0.0019 -1.2509
H -3.5053 -2.7270 0.2402
N 4.1451 2.6454 -2.6294
H -3.6869 0.4444 -1.2768
H 2.0754 -2.0127 -2.5260
C -2.3201 0.8262 3.2841
H -1.9217 -2.2763 2.1150
H -2.1507 1.7881 2.7986
H 1.7765 -0.7849 -3.7839
H 1.9882 1.9941 0.7626
H -0.8809 -2.9576 1.0523
H 3.6372 2.6056 0.9960
H -4.5742 -1.0447 -0.9138
N 3.4103 1.5705 -3.0000
H -1.5496 0.6454 4.0254
N -1.8554 -2.8887 1.3117
C -1.2774 -0.3916 -0.3206
C 3.0412 1.7972 0.5819
N -2.5665 -2.3537 0.1990
H -3.2720 0.9411 1.0206
N -0.8537 0.8092 -0.1065
H 4.5103 0.2570 0.9507
C 3.4598 0.4562 1.1551
N 2.1141 -0.0498 -1.8224
N 3.2704 1.8738 -0.8549
H 3.3134 0.4676 2.2334
H -3.1874 -1.0866 -2.0152
H -3.3020 0.8113 3.7577
H 3.4049 -1.0122 -3.1321
C -2.6443 -0.9047 0.0566
C -3.1016 -0.1004 1.2905
Br -4.9039 -0.7322 1.8639
N 4.0636 2.8432 -1.3596
C 2.8739 1.1137 -1.8888
N 0.3845 1.0512 -0.6507
C -3.5895 -0.6275 -1.1148
O -2.2156 -0.2210 2.3266

Structure: CCn1nnnc1N(C)c1nnc([C@@](C)(NN)[C@@H](Br)OC)s1

40
C10H18BrN9OS
N 0.0014 0.9946 -2.8086
H -4.2024 -0.9847 2.0344
H -0.7170 0.9544 -4.7547
C -0.8232 -0.2817 0.5902
H -0.2979 -3.9193 4.8787
H 3.8010 1.3024 -2.8884
N -3.6705 -1.0327 1.1724
C 3.5810 2.1241 -0.9001
H 0.6749 -4.2319 3.4187
O -0.7754 -2.7596 3.2972
N 0.2760 3.1784 -3.7577
H 0.6265 -1.4758 2.5080
N -2.5081 -1.8469 1.3217
C 0.2133 -3.4636 4.0378
N 0.4735 1.1593 -0.4996
H -2.0333 -0.6461 3.7755
C -0.2766 -2.0293 2.2493
H 2.5193 0.5460 -1.9335
H 2.7850 2.2923 -0.1801
C -0.2029 0.6437 -1.4871
N 2.3766 3.5382 -3.2987
C 3.0184 1.4852 -2.1537
C -1.0580 0.6770 -3.7639
H -4.2510 -1.4680 0.4701
N 0.1060 0.6110 0.7022
H 0.9783 -2.7735 4.3979
H -0.7618 0.4497 3.1911
H -2.4071 0.6279 2.5883
H 4.3240 1.4606 -0.4604
H -1.9775 1.2190 -3.5419
H -1.2444 -0.3951 -3.7359
C -1.3604 -1.0598 1.7619
H 4.0590 3.0702 -1.1427
N 1.3290 4.0230 -3.8762
C 0.7335 2.1466 -3.0826
N 2.0288 2.3396 -2.7957
Br 0.3460 -3.2336 0.7911
C -1.6626 -0.0938 2.9140
H -2.6569 -2.5940 1.9898
S -1.3644 -0.5537 -1.0290

Structure: CCn1nnnc1N(C)c1nnc([C@@](C)(NN)[C@H](Br)OC)s1

20
C8H10N2
H 1.6507 -2.6029 1.0145
H -0.7666 1.3923 2.4813
C 0.1688 -2.9752 -1.4857
H -1.0092 3.1296 -0.6715
C -0.4439 2.0334 1.6649
H 0.6749 2.5600 -0.7165
C 0.0525 -3.8657 -2.2947
H 0.6165 2.2813 1.8055
H -0.5754 1.7413 -1.6670
H -0.0450 -4.6548 -2.9972
H -1.0665 -0.5553 -1.4219
C 0.2917 -1.9251 -0.5480
C -0.3766 2.2460 -0.7254
H -1.0198 2.9558 1.6947
N -0.6912 1.3706 0.3983
C 1.0152 -1.8311 0.6184
C -0.0885 0.1120 0.3231
H 1.2052 -0.1433 2.0735
C 0.7825 -0.5429 1.1695
N -0.3752 -0.7259 -0.7159

Structure: C#Cc1ccc(N(C)C)[nH]1

46
C16H23N3O3S
H -0.5125 2.3769 -1.0249
N 6.4811 -0.3532 3.4317
C 3.4401 2.2886 1.7091
H 2.8444 -0.8529 1.7466
C -3.5762 -1.1020 -3.5468
H -3.4112 -0.2912 -1.1897
C 2.6185 1.2098 1.4383
C -2.4153 -0.3408 -1.6439
H -1.1446 -2.3355 0.9115
C -1.9396 1.0688 -2.0598
N 3.2286 0.0750 1.8443
H -1.1488 1.9626 1.4418
C -0.6453 1.3214 -1.2731
H 0.2211 1.0049 -1.8566
C -1.3976 -0.8469 -0.6232
H 6.6388 0.5930 3.7212
H -1.7703 1.1074 -3.1346
C 4.6050 1.7580 2.3102
C 0.5848 0.1178 0.5971
H 3.2229 3.3211 1.4966
S -3.1409 -1.1708 1.5327
H -2.5959 -1.9616 -5.2514
H -3.4675 -3.1257 -4.2502
C -1.6725 1.0975 1.0242
C -2.0885 0.1600 2.1479
H -2.6764 0.6922 2.8939
H -3.5984 -0.0853 -3.9561
O 0.9634 -1.0116 0.8659
O 4.9247 -1.8712 2.7878
C -3.4954 -2.1180 -4.6594
H -2.4927 -2.6400 -0.1909
H -1.2182 -0.2696 2.6481
C 5.2818 -0.7081 2.8850
H 1.0076 2.1173 0.5732
H -2.6921 1.8193 -1.8196
C -0.7695 0.4246 -0.0258
H -4.4892 -1.2394 -2.9558
N 1.3548 1.2173 0.8531
H -2.5719 1.4735 0.5323
H 6.9767 -1.0804 3.9149
H -4.3620 -2.0309 -5.3132
H -0.6131 -1.3485 -1.1978
O -2.4456 -1.2678 -2.7122
H 5.4618 2.3230 2.6354
C 4.4502 0.3882 2.3831
C -1.9555 -1.8671 0.3588

Structure: CCO[C@@H]1CC[C@@]2(C(=O)Nc3ccc(C(N)=O)[nH]3)CCSC[C@@H]12

46
C16H23N3O3S
H 2.1156 -4.2222 -1.3018
O 0.4210 0.5305 0.7751
H -2.0653 -2.3652 -1.0745
C 0.2226 -2.4105 0.7132
C 0.5262 -1.8539 -0.6944
H 2.6744 -2.1271 -0.8183
H -2.6744 -0.9142 -0.2731
H -1.8526 1.3641 -1.2253
H -1.7846 -3.0206 1.2437
H 1.4962 -5.7516 -0.6815
H 1.8244 -4.9780 1.6527
H 0.2710 2.4327 1.5903
H 2.4092 -3.4198 1.0807
H 0.8363 1.0625 -2.4620
H 0.2341 6.4789 3.9250
H -0.8134 -1.4623 -2.9997
C 0.6535 0.1125 -2.9687
N -0.1926 6.1561 3.0759
C -2.0542 3.8070 -0.1211
C -0.5801 -0.8210 -0.9770
H 2.1805 -0.4875 -0.3959
H -2.1278 5.8102 0.8420
H -2.8043 3.8510 -0.8917
C -1.2730 -2.1123 0.9360
C 1.9278 -1.3555 -0.9997
S 2.0920 -0.9659 -2.7650
C -1.2374 2.7276 0.1624
N -1.2004 1.4881 -0.4727
H 3.1787 -5.2979 -0.3875
N -0.4207 3.0480 1.1899
H 0.6005 0.3151 -4.0375
C 1.7486 -4.2567 0.8375
C -0.6443 -0.5205 -2.4740
C 0.1025 4.8784 2.7003
C -1.6968 4.8249 0.7933
H 0.8392 -1.9180 1.4680
H -1.4872 0.1309 -2.7268
O 0.9902 4.2278 3.2284
C -0.6854 4.3313 1.5929
C -0.3769 0.4491 -0.1474
H -1.0579 6.5759 2.7944
H 0.3131 -2.6826 -1.3781
C -1.8000 -1.5546 -0.3927
O 0.3992 -3.8149 0.8018
H -1.3876 -1.3730 1.7271
C 2.1599 -4.9167 -0.4642

Structure: CCO[C@@H]1CC[C@]2(C(=O)Nc3ccc(C(N)=O)[nH]3)CCSC[C@@H]12